# Electron affinities of radicals, computed (gas phase, 298.15 K, from a machine-learned potential, ±0.5 kcal/mol)

| radical | anion | electron affinity (kcal/mol) |
| --- | --- | --- |
| C=CCC(N)CC[NH] | C=CCC(N)CC[NH-] | 24.5 |
| C=CCC([NH])CCN | C=CCC([NH-])CCN | 26.9 |
| C#CC([NH])C(=O)OCS | C#CC([NH-])C(=O)OCS | 39.3 |
| C#C[C](N)C(=O)OCS | C#C[C-](N)C(=O)OCS | 40.6 |
| [CH2]C(=O)NN1CCC(CO)C1 | [CH2-]C(=O)NN1CCC(CO)C1 | 44.9 |
| C#CC(N)C(=O)OC[S] | C#CC(N)C(=O)OC[S-] | 59.4 |
| [C]#CC(N)C(=O)OCS | [C-]#CC(N)C(=O)OCS | 79.3 |